## Conformers (computed, gas phase, atoms numbered as in the SMILES, hydrogens last, from a machine-learned potential, ±0.4 kJ/mol)

### C#CC(=O)n1nnnc1C#CF

conformer: shape | relative energy (kJ/mol)
1: C2-C3-N5-N6 0° | 0.00
2: C2-C3-N5-N6 180° | 14.49

### C#CC(C#C)(C#N)c1nnoc1F

1: C2-C3-C8-N9 2° | 0.00
2: C2-C3-C8-N9 -120° | 0.88

### C#C/C(C#Cc1[nH]c(C#CCB(O)O)nc1Cl)=N\O

1: C10-C11-B12-O13 -179°; C11-B12-O13-H24 -180°; C11-B12-O14-H25 0°; C3-N18-O19-H26 -180° | 0.00
2: C10-C11-B12-O13 180°; C11-B12-O13-H24 180°; C11-B12-O14-H25 0°; C3-N18-O19-H26 180° | 1.10
3: C10-C11-B12-O13 1°; C11-B12-O13-H24 1°; C11-B12-O14-H25 0°; C3-N18-O19-H26 -180° | 12.81
4: C10-C11-B12-O13 0°; C11-B12-O13-H24 0°; C11-B12-O14-H25 0°; C3-N18-O19-H26 180° | 13.78

### C#C[C@H](C(=O)[C@]1(Br)CSC[C@H]1S(N)(=O)=O)c1nnn(C(=O)OC)n1

1: C2-C3-C4-O5 -110°; C3-C4-C6-Br7 13°; C10-C11-S12-N13 -88°; C11-S12-N13-H32 130°; C2-C3-C16-N17 -154° | 0.00
2: C2-C3-C4-O5 -111°; C3-C4-C6-Br7 13°; C10-C11-S12-N13 -88°; C11-S12-N13-H32 129°; C2-C3-C16-N17 -150° | 0.55
3: C2-C3-C4-O5 -108°; C3-C4-C6-Br7 12°; C10-C11-S12-N13 39°; C11-S12-N13-H32 -128°; C2-C3-C16-N17 -138° | 1.61
4: C2-C3-C4-O5 93°; C3-C4-C6-Br7 -79°; C10-C11-S12-N13 -163°; C11-S12-N13-H32 -128°; C2-C3-C16-N17 -141° | 3.54
5: C2-C3-C4-O5 -88°; C3-C4-C6-Br7 68°; C10-C11-S12-N13 -158°; C11-S12-N13-H32 127°; C2-C3-C16-N17 33° | 5.66

### C#C[C@H](C(=O)[C@@]1(Br)CSC[C@H]1S(N)(=O)=O)c1nnn(C(=O)OC)n1

1: C2-C3-C4-O5 -152°; C3-C4-C6-Br7 51°; C10-C11-S12-N13 173°; C11-S12-N13-H32 98°; C2-C3-C16-N17 -127° | 0.00
2: C2-C3-C4-O5 -151°; C3-C4-C6-Br7 51°; C10-C11-S12-N13 173°; C11-S12-N13-H32 98°; C2-C3-C16-N17 -126° | 2.96
3: C2-C3-C4-O5 -134°; C3-C4-C6-Br7 -99°; C10-C11-S12-N13 -139°; C11-S12-N13-H32 75°; C2-C3-C16-N17 52°; hydrogen bond N13-H···O5 2.14 Å | 4.94
4: C2-C3-C4-O5 -36°; C3-C4-C6-Br7 -70°; C10-C11-S12-N13 34°; C11-S12-N13-H32 -138°; C2-C3-C16-N17 -127°; hydrogen bond N13-H···O5 2.25 Å | 14.69
5: C2-C3-C4-O5 -14°; C3-C4-C6-Br7 -1°; C10-C11-S12-N13 -145°; C11-S12-N13-H32 128°; C2-C3-C16-N17 -80° | 18.07

### C#C[C@H](C(=O)OC)C(=O)OC(=O)Oc1nsnc1F

1: C2-C3-C4-O5 -106°; C3-C4-O6-C7 -177°; C2-C3-C8-O9 7°; C3-C8-O10-C11 -156°; C8-O10-C11-O12 17° | 0.00
2: C2-C3-C4-O5 -31°; C3-C4-O6-C7 175°; C2-C3-C8-O9 134°; C3-C8-O10-C11 -39°; C8-O10-C11-O12 -18° | 0.11
3: C2-C3-C4-O5 -135°; C3-C4-O6-C7 178°; C2-C3-C8-O9 -129°; C3-C8-O10-C11 -163°; C8-O10-C11-O12 28° | 1.21
4: C2-C3-C4-O5 -136°; C3-C4-O6-C7 178°; C2-C3-C8-O9 -129°; C3-C8-O10-C11 -165°; C8-O10-C11-O12 28° | 1.29
5: C2-C3-C4-O5 -132°; C3-C4-O6-C7 179°; C2-C3-C8-O9 -131°; C3-C8-O10-C11 -161°; C8-O10-C11-O12 26° | 1.33